**Geometry (computed, isolated molecules, Å, at the energy minimum)**

22
C8H11BOS
C 0.404 3.696 2.247
H -0.034 4.652 2.484
H 0.374 -2.234 -0.771
H 2.072 3.574 3.621
C 1.784 1.849 2.270
O -1.089 -1.121 -3.149
H -2.760 -3.162 -1.740
H -1.170 -1.827 -0.083
C -1.822 -3.217 -2.294
C -1.126 -1.882 -2.208
C -0.475 -1.551 -0.881
H 2.603 1.216 2.578
C 0.909 1.472 1.264
H -0.889 0.564 -0.801
H -1.220 -3.999 -1.833
C 1.503 3.113 2.830
H -2.033 -3.462 -3.330
H 1.770 -0.619 0.732
C -0.024 -0.103 -0.758
B 0.931 0.186 0.444
S -0.267 2.714 1.033
H 0.559 0.140 -1.657

Structure: CC(=O)CCBc1cccs1

15
C4H7BN2O
N -0.313 0.528 -0.152
H -0.187 1.531 -0.065
B 0.665 -0.349 0.326
C 2.021 1.667 1.070
H 0.522 -1.523 0.223
O -2.254 1.140 -1.135
C -1.536 0.236 -0.783
H -2.847 -1.264 -1.470
H 2.853 -0.157 0.479
C 1.976 0.213 1.015
N 1.972 2.822 1.070
H -1.128 -1.705 -1.595
H -1.917 -1.733 -0.027
C -1.880 -1.213 -0.982
H 2.053 -0.191 2.026

Structure: CC(=O)NBCC#N

22
C5H13BN2O
H 0.228 1.170 0.732
C 1.380 2.282 -0.490
H -0.460 -2.031 -0.758
C -1.233 -1.991 1.915
H 2.995 1.523 -1.681
O 1.242 3.270 0.195
H 1.594 2.029 -2.608
H 0.801 -1.960 0.446
H -0.325 -2.330 2.409
H -2.820 -0.058 1.142
H 1.420 -0.346 -1.736
C 0.022 -1.354 -0.034
B 0.789 -0.177 -0.742
N 0.757 1.087 -0.129
H -1.693 -2.849 1.402
H -1.916 0.392 -0.307
C -2.139 -0.426 0.376
H 2.645 3.258 -1.867
H -1.927 -1.634 2.675
C 2.209 2.273 -1.745
N -0.917 -0.911 0.996
H -2.651 -1.218 -0.192

Structure: CC(=O)NBCN(C)C

17
C3H10BNOSi
B 0.086 -0.420 0.456
N 0.644 -0.323 -0.839
C 1.745 0.411 -1.286
H 3.293 1.750 -0.779
H -1.188 -1.713 1.699
H -2.625 0.925 1.568
H 1.820 1.958 0.200
H -2.869 0.364 -0.749
H 0.592 0.205 1.333
C 2.485 1.236 -0.270
H -1.322 -2.073 -0.031
O 2.069 0.362 -2.451
H 2.887 0.600 0.517
Si -2.726 -0.194 0.611
C -1.193 -1.271 0.700
H 0.234 -0.836 -1.608
H -3.932 -0.982 0.929

Structure: CC(=O)NBC[SiH3]

27
C10H14BNO
C -1.496 -2.001 -0.961
H 0.490 -2.558 -0.381
H -3.616 -1.620 -2.576
H 1.592 -1.713 1.624
C 1.027 -0.776 1.610
H 4.333 1.760 -0.077
C -1.334 -0.099 1.037
C -2.587 -1.161 -0.746
H 4.037 3.441 -0.579
C -3.841 -1.296 -1.562
C 2.304 2.239 -0.579
B 1.990 0.363 1.106
H -4.516 -2.031 -1.121
H -4.375 -0.348 -1.617
C 3.648 2.603 -0.012
H 0.728 1.020 -0.435
H -1.281 0.653 1.814
H 0.802 -0.569 2.662
H 3.562 2.871 1.039
O 1.810 2.824 -1.516
C -0.242 -0.942 0.824
H -3.316 0.461 0.451
H 3.037 0.553 1.638
C -2.485 -0.208 0.266
N 1.619 1.178 0.021
H -1.547 -2.749 -1.742
C -0.344 -1.893 -0.191

Structure: CC(=O)NBCc1ccc(C)cc1

21
C7H10BNOS
S -1.246 -0.081 -2.521
H 0.128 0.377 3.763
C -0.115 -0.982 -3.441
H 0.419 2.440 -0.465
C -0.535 -0.456 3.541
C -0.128 -1.131 2.261
H -0.762 1.657 1.858
C -0.007 0.713 -1.627
H -1.274 2.186 -0.722
N -0.129 -0.355 1.096
H -1.545 -0.058 3.460
C 1.166 -0.689 -3.076
H 2.032 -1.143 -3.532
B -0.440 1.002 0.919
H 0.155 -0.906 0.294
H 2.146 0.647 -1.604
H -0.454 -1.669 -4.198
O 0.193 -2.296 2.208
H -0.488 -1.190 4.337
C 1.226 0.280 -2.035
C -0.342 1.654 -0.514

Structure: CC(=O)NBCc1cccs1